**Geometry and vibrations of NC[C@H](N)O, C2H8N2O, computed (isolated molecules, Å, at the energy minimum)**

13
NC[C@H](N)O C2H8N2O
H -1.47 0.40 -2.10
H 0.63 1.13 0.86
H -0.88 1.69 -1.31
H 1.08 -1.72 1.02
H -1.59 0.16 0.80
H 1.60 -0.58 2.05
H -0.13 -1.12 -1.02
N -1.11 0.71 -1.21
H 0.98 0.21 -1.37
C 0.07 -0.06 -0.83
C 0.32 0.10 0.66
O -0.88 -0.17 1.37
N 1.38 -0.76 1.08

Harmonic vibrations (cm^-1): 144, 237, 277, 309, 413, 514, 529, 580, 836, 880, 907, 962, 1079, 1105, 1125, 1142, 1290, 1314, 1342, 1374, 1409, 1492, 1502, 1662, 1674, 3000, 3036, 3092, 3507, 3516, 3593, 3605, 3722
Zero-point energy: 3.172 eV
Entropy at 298.15 K (vibrations below 60 cm^-1 counted as 60): 316.4 J/(mol K)
Rotational constants (GHz): 8.856, 3.706, 2.870